**Computed bond dissociation enthalpy by substituent (gas phase, 298.15 K, ±2 kJ/mol)**

{"substituent": "fluoro", "molecule": "CC(C)CC(=O)c1cccc(F)c1", "product": "CC(C)C[C]=O + Fc1c[c]ccc1", "bond_dissociation_enthalpy_kj_per_mol": 408.3}
{"substituent": "trifluoromethyl", "molecule": "CC(C)CC(=O)c1cccc(C(F)(F)F)c1", "product": "CC(C)C[C]=O + FC(F)(F)c1c[c]ccc1", "bond_dissociation_enthalpy_kj_per_mol": 409.3}
{"substituent": "methylthio", "molecule": "CSc1cccc(C(=O)CC(C)C)c1", "product": "CSc1c[c]ccc1 + CC(C)C[C]=O", "bond_dissociation_enthalpy_kj_per_mol": 410.2}
{"substituent": "methoxycarbonyl", "molecule": "COC(=O)c1cccc(C(=O)CC(C)C)c1", "product": "COC(=O)c1c[c]ccc1 + CC(C)C[C]=O", "bond_dissociation_enthalpy_kj_per_mol": 410.3}
{"substituent": "methoxy", "molecule": "COc1cccc(C(=O)CC(C)C)c1", "product": "COc1c[c]ccc1 + CC(C)C[C]=O", "bond_dissociation_enthalpy_kj_per_mol": 410.8}